Calculated enthalpies of isomers (isolated molecules, 298.15 K):

C17H29FN4O2 (±0.3 kcal/mol)

{"isomer": "NC(=O)N(C(=O)N[C@@]12CCCC[C@@]1(F)CCNC2)C1CCCCC1", "delta_h_relative_to_the_lowest_isomer_listed_kcal_per_mol": 0.0}
{"isomer": "NC(=O)N(C(=O)N[C@@]12CCCC[C@]1(F)CCNC2)C1CCCCC1", "delta_h_relative_to_the_lowest_isomer_listed_kcal_per_mol": 7.7}

C10H11NO3S (±0.7 kcal/mol)

{"isomer": "CS(=O)(=O)COCc1ccc(C#N)cc1", "delta_h_relative_to_the_lowest_isomer_listed_kcal_per_mol": 18.2}
{"isomer": "CS(=O)(=O)c1ccc2c(CO)c[nH]c2c1", "delta_h_relative_to_the_lowest_isomer_listed_kcal_per_mol": 0.0}

C10H14NP (±0.5 kcal/mol)

{"isomer": "Nc1ccc([P@@H]CC2CC2)cc1", "delta_h_relative_to_the_lowest_isomer_listed_kcal_per_mol": 23.3}
{"isomer": "CP(C)/C=C/c1ccc(N)cc1", "delta_h_relative_to_the_lowest_isomer_listed_kcal_per_mol": 5.8}
{"isomer": "CP(C)c1ccc2c(c1)NCC2", "delta_h_relative_to_the_lowest_isomer_listed_kcal_per_mol": 0.0}
{"isomer": "CP(C)C(=N)Cc1ccccc1", "delta_h_relative_to_the_lowest_isomer_listed_kcal_per_mol": 7.4}
{"isomer": "CP(C)c1ncccc1C1CC1", "delta_h_relative_to_the_lowest_isomer_listed_kcal_per_mol": 22.6}
{"isomer": "C=Cc1cc(C)cnc1P(C)C", "delta_h_relative_to_the_lowest_isomer_listed_kcal_per_mol": 12.4}
{"isomer": "C=C(C)C[P@@H]c1ccc(N)cc1", "delta_h_relative_to_the_lowest_isomer_listed_kcal_per_mol": 13.2}
{"isomer": "c1cc([P@@H]CC2CCC2)ccn1", "delta_h_relative_to_the_lowest_isomer_listed_kcal_per_mol": 28.4}

C12H9NO2 (±0.2 kcal/mol)

{"isomer": "C=C/C=C(\\C(=O)O)c1ccc(C#N)cc1", "delta_h_relative_to_the_lowest_isomer_listed_kcal_per_mol": 1.8}
{"isomer": "C=C/C=C(/C(=O)O)c1ccc(C#N)cc1", "delta_h_relative_to_the_lowest_isomer_listed_kcal_per_mol": 0.0}

C10H14 (±0.2 kcal/mol)

{"isomer": "C=C[C@H]1C=C[C@H](CC)C=C1", "delta_h_relative_to_the_lowest_isomer_listed_kcal_per_mol": 0.1}
{"isomer": "C=C[C@H]1C=C[C@@H](CC)C=C1", "delta_h_relative_to_the_lowest_isomer_listed_kcal_per_mol": 0.0}

C14H16F2 (±0.3 kcal/mol)

{"isomer": "C=C[C@H](C[C@H](C=C)C(F)F)c1ccccc1", "delta_h_relative_to_the_lowest_isomer_listed_kcal_per_mol": 0.0}
{"isomer": "C=C[C@@H](C[C@H](C=C)C(F)F)c1ccccc1", "delta_h_relative_to_the_lowest_isomer_listed_kcal_per_mol": 0.7}